**Calculated enthalpies of isomers (isolated molecules, 298.15 K)**

C13H24BN5O4S (±0.015 eV)

isomer: relative enthalpy (eV)
C[C@H](OCN(C)[C@@H]1CSCC[C@H]2OCC[C@H]21)OB(O)c1nn[nH]n1: 0.000
C[C@H](OCN(C)[C@H]1CSCC[C@@H]2OCC[C@@H]12)OB(O)c1nn[nH]n1: 0.012
C[C@H](OCN(C)[C@H]1CSCC[C@H]2OCC[C@@H]21)OB(O)c1nn[nH]n1: 0.038
C[C@H](OCN(C)[C@H]1CSCC[C@H]2OCC[C@H]21)OB(O)c1nn[nH]n1: 0.137

C12H24N4O3S2 (±0.04 eV)

NC(=O)C(N)(N)NS(=O)(=O)[C@H]1CSC[C@H]2CCCC[C@H]2C1: 0.000
CC(=O)N[C@]1(C)C[C@H](N(C)[C@@H]2CC[C@H](S(N)(=O)=O)S2)CN1: 0.775

C17H13BrN4O2 (±0.015 eV)

Cc1cc(/C=N/O)c(Br)c2cncc(NC(=O)c3cccnc3)c12: 0.000
Cc1cc(/C=N\O)c(Br)c2cncc(NC(=O)c3cccnc3)c12: 0.089

C8H17N3O2S (±0.01 eV)

CCO[C@H]1C[C@](N)(SC)[C@@H](C(N)=O)N1: 0.000
CCO[C@H]1C[C@@](N)(SC)[C@H](C(N)=O)N1: 0.079
CCO[C@H]1C[C@](N)(SC)[C@H](C(N)=O)N1: 0.081
CCO[C@H]1C[C@@](N)(SC)[C@@H](C(N)=O)N1: 0.127

C19H22OS (±0.013 eV)

C(#C[C@H]1CCC[C@H]2CSCC[C@@H]21)c1cccc2c1CCO2: 0.000
C(#C[C@H]1CCC[C@@H]2CSCC[C@@H]21)c1cccc2c1CCO2: 0.091
C(#C[C@H]1CCC[C@@H]2CSCC[C@H]21)c1cccc2c1CCO2: 0.176
C(#C[C@H]1CCC[C@H]2CSCC[C@H]21)c1cccc2c1CCO2: 0.320

C9H16OSi (±0.009 eV)

CC(=O)/C=C/C=C/[Si](C)(C)C: 0.000
CC(=O)/C=C/C=C\[Si](C)(C)C: 0.074
CC(=O)/C=C\C=C\[Si](C)(C)C: 0.090
CC(=O)/C=C\C=C/[Si](C)(C)C: 0.199